Bond strengths, calculated (isolated molecules, 298.15 K, ±0.5 kcal/mol):

**CC([SiH3])C=O**

| bond | radicals formed | bond dissociation enthalpy (kcal/mol) |
| --- | --- | --- |
| C-C | methyl radical ([CH3]) + O=C[CH][SiH3] | 81.3 |
| C-Si | C[CH]C=O + [SiH3] | 75.1 |
| C-C | C[CH][SiH3] + formyl radical ([CH]=O) | 80.9 |
| C-H | [CH2]C([SiH3])C=O + hydrogen atom ([H]) | 99.1 |
| C-H | C[C]([SiH3])C=O + hydrogen atom ([H]) | 89.0 |
| Si-H | CC([SiH2])C=O + hydrogen atom ([H]) | 92.7 |
| C-H | CC([SiH3])[C]=O + hydrogen atom ([H]) | 89.1 |

**CCC(C=O)CC(=O)O**

| bond | radicals formed | bond dissociation enthalpy (kcal/mol) |
| --- | --- | --- |
| C-C | methyl radical ([CH3]) + [CH2]C(C=O)CC(=O)O | 89.2 |
| C-C | ethyl radical ([CH2]C) + O=C[CH]CC(=O)O | 79.8 |
| C-C | CC[CH]CC(=O)O + formyl radical ([CH]=O) | 82.6 |
| C-C | CC[CH]C=O + [CH2]C(=O)O | 76.2 |
| C-C | [CH2]C(C=O)CC + O=[C]O | 93.4 |
| C-O | CCC(C=O)C[C]=O + hydroxyl radical ([OH]) | 110.1 |
| C-H | [CH2]CC(C=O)CC(=O)O + hydrogen atom ([H]) | 101.1 |
| C-H | C[CH]C(C=O)CC(=O)O + hydrogen atom ([H]) | 98.2 |
| C-H | CC[C](C=O)CC(=O)O + hydrogen atom ([H]) | 87.2 |
| C-H | CCC([C]=O)CC(=O)O + hydrogen atom ([H]) | 90.0 |
| C-H | CCC([CH]C(=O)O)C=O + hydrogen atom ([H]) | 94.9 |
| O-H | CCC(C=O)CC([O])=O + hydrogen atom ([H]) | 110.2 |

**CCCC(C#N)C=O**

| bond | radicals formed | bond dissociation enthalpy (kcal/mol) |
| --- | --- | --- |
| C-C | methyl radical ([CH3]) + [CH2]CC(C#N)C=O | 90.3 |
| C-C | ethyl radical ([CH2]C) + [CH2]C(C#N)C=O | 90.8 |
| C-C | [CH2]CC + N#C[CH]C=O | 77.9 |
| C-C | CCC[CH]C=O + [C]#N | 107.7 |
| C-C | CCC[CH]C#N + formyl radical ([CH]=O) | 72.6 |
| C-H | [CH2]CCC(C#N)C=O + hydrogen atom ([H]) | 101.2 |
| C-H | C[CH]CC(C#N)C=O + hydrogen atom ([H]) | 99.0 |
| C-H | CC[CH]C(C#N)C=O + hydrogen atom ([H]) | 99.3 |
| C-H | CCC[C](C#N)C=O + hydrogen atom ([H]) | 83.8 |
| C-H | CCCC([C]=O)C#N + hydrogen atom ([H]) | 90.7 |

**CCCC(C=O)C1CC1**

| bond | radicals formed | bond dissociation enthalpy (kcal/mol) |
| --- | --- | --- |
| C-C | methyl radical ([CH3]) + [CH2]CC(C=O)C1CC1 | 89.1 |
| C-C | ethyl radical ([CH2]C) + [CH2]C(C=O)C1CC1 | 88.4 |
| C-C | [CH2]CC + O=C[CH]C1CC1 | 75.3 |
| C-C | CCC[CH]C1CC1 + formyl radical ([CH]=O) | 80.0 |
| C-C | CCC[CH]C=O + [CH]1CC1 | 87.8 |
| C-H | [CH2]CCC(C=O)C1CC1 + hydrogen atom ([H]) | 100.7 |
| C-H | C[CH]CC(C=O)C1CC1 + hydrogen atom ([H]) | 98.2 |
| C-H | CC[CH]C(C=O)C1CC1 + hydrogen atom ([H]) | 98.7 |
| C-H | CCC[C](C=O)C1CC1 + hydrogen atom ([H]) | 85.0 |
| C-H | CCCC([C]=O)C1CC1 + hydrogen atom ([H]) | 88.8 |
| C-H | CCCC(C=O)[C]1CC1 + hydrogen atom ([H]) | 106.3 |
| C-H | CCCC(C=O)C1[CH]C1 + hydrogen atom ([H]) | 108.4 |

**CN(C)C(C=O)CS**

| bond | radicals formed | bond dissociation enthalpy (kcal/mol) |
| --- | --- | --- |
| C-N | methyl radical ([CH3]) + C[N]C(C=O)CS | 78.6 |
| C-N | C[N]C + O=C[CH]CS | 68.2 |
| C-C | CN(C)[CH]CS + formyl radical ([CH]=O) | 72.5 |
| C-C | CN(C)[CH]C=O + [CH2]S | 59.0 |
| C-S | [CH2]C(C=O)N(C)C + sulfanyl radical ([SH]) | 75.2 |
| C-H | [CH2]N(C)C(C=O)CS + hydrogen atom ([H]) | 92.2 |
| C-H | CN(C)[C](C=O)CS + hydrogen atom ([H]) | 77.4 |
| C-H | CN(C)C([C]=O)CS + hydrogen atom ([H]) | 87.9 |
| C-H | CN(C)C([CH]S)C=O + hydrogen atom ([H]) | 92.5 |
| S-H | CN(C)C(C=O)C[S] + hydrogen atom ([H]) | 87.1 |

**CN(C)CCC=O**

| bond | radicals formed | bond dissociation enthalpy (kcal/mol) |
| --- | --- | --- |
| C-N | methyl radical ([CH3]) + C[N]CCC=O | 78.1 |
| C-N | C[N]C + [CH2]CC=O | 79.1 |
| C-C | [CH2]N(C)C + [CH2]C=O | 74.5 |
| C-C | [CH2]CN(C)C + formyl radical ([CH]=O) | 83.5 |
| C-H | [CH2]N(C)CCC=O + hydrogen atom ([H]) | 92.7 |
| C-H | CN(C)[CH]CC=O + hydrogen atom ([H]) | 90.9 |
| C-H | CN(C)C[CH]C=O + hydrogen atom ([H]) | 91.0 |
| C-H | CN(C)CC[C]=O + hydrogen atom ([H]) | 89.7 |

**COC(=O)C(C)C=O**

| bond | radicals formed | bond dissociation enthalpy (kcal/mol) |
| --- | --- | --- |
| C-O | methyl radical ([CH3]) + CC(C=O)C([O])=O | 88.9 |
| C-O | methoxy radical (C[O]) + CC([C]=O)C=O | 100.3 |
| C-C | CO[C]=O + C[CH]C=O | 81.2 |
| C-C | COC(=O)[CH]C=O + methyl radical ([CH3]) | 80.5 |
| C-C | C[CH]C(=O)OC + formyl radical ([CH]=O) | 74.7 |
| C-H | [CH2]OC(=O)C(C)C=O + hydrogen atom ([H]) | 99.8 |
| C-H | COC(=O)[C](C)C=O + hydrogen atom ([H]) | 85.8 |
| C-H | [CH2]C(C=O)C(=O)OC + hydrogen atom ([H]) | 102.9 |
| C-H | COC(=O)C(C)[C]=O + hydrogen atom ([H]) | 90.0 |

**COCCC(C)C=O**

| bond | radicals formed | bond dissociation enthalpy (kcal/mol) |
| --- | --- | --- |
| C-O | methyl radical ([CH3]) + CC(C=O)CC[O] | 83.4 |
| C-O | methoxy radical (C[O]) + [CH2]CC(C)C=O | 86.8 |
| C-C | [CH2]OC + [CH2]C(C)C=O | 87.3 |
| C-C | [CH2]COC + C[CH]C=O | 79.8 |
| C-C | COCC[CH]C=O + methyl radical ([CH3]) | 79.9 |
| C-C | C[CH]CCOC + formyl radical ([CH]=O) | 82.8 |
| C-H | [CH2]OCCC(C)C=O + hydrogen atom ([H]) | 96.2 |
| C-H | CO[CH]CC(C)C=O + hydrogen atom ([H]) | 95.3 |
| C-H | COC[CH]C(C)C=O + hydrogen atom ([H]) | 100.3 |
| C-H | COCC[C](C)C=O + hydrogen atom ([H]) | 86.0 |
| C-H | [CH2]C(C=O)CCOC + hydrogen atom ([H]) | 101.7 |
| C-H | COCCC(C)[C]=O + hydrogen atom ([H]) | 89.3 |